Conformers (computed, isolated molecules, atoms numbered as in the SMILES, hydrogens last, from a machine-learned potential, ±0.004 eV):

**CSC(=N)CB(O)O**

{"conformer": "1", "shape": "C1-S2-C3-N4 174°; S2-C3-C5-B6 -178°; C3-C5-B6-O7 -1°; C5-B6-O7-H15 0°; C5-B6-O8-H16 180°; hydrogen bond O7-H···N4 1.84 Å", "delta_e_ev": 0.000}
{"conformer": "2", "shape": "C1-S2-C3-N4 175°; S2-C3-C5-B6 -178°; C3-C5-B6-O7 -2°; C5-B6-O7-H15 1°; C5-B6-O8-H16 0°; hydrogen bond O7-H···N4 1.84 Å", "delta_e_ev": 0.156}
{"conformer": "3", "shape": "C1-S2-C3-N4 161°; S2-C3-C5-B6 -66°; C3-C5-B6-O7 -165°; C5-B6-O7-H15 -179°; C5-B6-O8-H16 0°", "delta_e_ev": 0.190}

**CSC(=N)CC(F)(F)F**

{"conformer": "1", "shape": "C1-S2-C3-N4 -1°; S2-C3-C5-C6 -112°; C3-C5-C6-F7 58°", "delta_e_ev": 0.000}
{"conformer": "2", "shape": "C1-S2-C3-N4 0°; S2-C3-C5-C6 -80°; C3-C5-C6-F7 -173°", "delta_e_ev": 0.020}
{"conformer": "3", "shape": "C1-S2-C3-N4 -1°; S2-C3-C5-C6 -90°; C3-C5-C6-F7 -179°", "delta_e_ev": 0.020}

**CSC(=N)CCC(=O)O**

{"conformer": "1", "shape": "C1-S2-C3-N4 -2°; S2-C3-C5-C6 -93°; C3-C5-C6-C7 -74°; C5-C6-C7-O8 -14°; C6-C7-O9-H18 178°", "delta_e_ev": 0.000}
{"conformer": "2", "shape": "C1-S2-C3-N4 3°; S2-C3-C5-C6 85°; C3-C5-C6-C7 178°; C5-C6-C7-O8 -2°; C6-C7-O9-H18 180°", "delta_e_ev": 0.042}
{"conformer": "3", "shape": "C1-S2-C3-N4 -3°; S2-C3-C5-C6 -69°; C3-C5-C6-C7 86°; C5-C6-C7-O8 28°; C6-C7-O9-H18 -178°", "delta_e_ev": 0.089}

**CSC(=N)CCF**

{"conformer": "1", "shape": "C1-S2-C3-N4 0°; S2-C3-C5-C6 -120°; C3-C5-C6-F7 -69°", "delta_e_ev": 0.000}
{"conformer": "2", "shape": "C1-S2-C3-N4 0°; S2-C3-C5-C6 -121°; C3-C5-C6-F7 65°", "delta_e_ev": 0.044}
{"conformer": "3", "shape": "C1-S2-C3-N4 178°; S2-C3-C5-C6 -179°; C3-C5-C6-F7 180°", "delta_e_ev": 0.071}
{"conformer": "4", "shape": "C1-S2-C3-N4 172°; S2-C3-C5-C6 103°; C3-C5-C6-F7 -67°", "delta_e_ev": 0.104}

**CSC(=N)COC(F)(F)F**

{"conformer": "1", "shape": "C1-S2-C3-N4 0°; S2-C3-C5-O6 -180°; C3-C5-O6-C7 -179°; C5-O6-C7-F8 -60°; hydrogen bond N4-H···O6 2.19 Å", "delta_e_ev": 0.000}
{"conformer": "2", "shape": "C1-S2-C3-N4 2°; S2-C3-C5-O6 -175°; C3-C5-O6-C7 -170°; C5-O6-C7-F8 62°; hydrogen bond N4-H···O6 2.19 Å", "delta_e_ev": 0.001}
{"conformer": "3", "shape": "C1-S2-C3-N4 -2°; S2-C3-C5-O6 177°; C3-C5-O6-C7 -104°; C5-O6-C7-F8 55°; hydrogen bond N4-H···O6 2.27 Å", "delta_e_ev": 0.015}
{"conformer": "4", "shape": "C1-S2-C3-N4 1°; S2-C3-C5-O6 -32°; C3-C5-O6-C7 -90°; C5-O6-C7-F8 53°", "delta_e_ev": 0.096}
{"conformer": "5", "shape": "C1-S2-C3-N4 -160°; S2-C3-C5-O6 51°; C3-C5-O6-C7 82°; C5-O6-C7-F8 60°", "delta_e_ev": 0.164}

**CSC(=N)Cc1ccc(F)cc1**

{"conformer": "1", "shape": "C1-S2-C3-N4 -1°; S2-C3-C5-C6 175°; C3-C5-C6-C7 -92°", "delta_e_ev": 0.000}
{"conformer": "2", "shape": "C1-S2-C3-N4 2°; S2-C3-C5-C6 107°; C3-C5-C6-C7 99°", "delta_e_ev": 0.056}
{"conformer": "3", "shape": "C1-S2-C3-N4 0°; S2-C3-C5-C6 68°; C3-C5-C6-C7 67°", "delta_e_ev": 0.057}
{"conformer": "4", "shape": "C1-S2-C3-N4 -2°; S2-C3-C5-C6 60°; C3-C5-C6-C7 -113°", "delta_e_ev": 0.057}
{"conformer": "5", "shape": "C1-S2-C3-N4 -3°; S2-C3-C5-C6 -93°; C3-C5-C6-C7 -92°", "delta_e_ev": 0.060}